Computed conformers (gas phase, atoms numbered as in the SMILES, hydrogens last, ±0.4 kJ/mol)

CC(=O)NCC(=O)OCS(C)(=O)=O:

| conformer | shape | ΔE (kJ/mol) |
| --- | --- | --- |
| 1 | C1-C2-N4-C5 167°; C2-N4-C5-C6 -57°; N4-C5-C6-O7 149°; C5-C6-O8-C9 175°; C6-O8-C9-S10 -103° | 0.0 |
| 2 | C1-C2-N4-C5 168°; C2-N4-C5-C6 -87°; N4-C5-C6-O7 -84°; C5-C6-O8-C9 -160°; C6-O8-C9-S10 98° | 6.6 |
| 3 | C1-C2-N4-C5 -170°; C2-N4-C5-C6 67°; N4-C5-C6-O7 19°; C5-C6-O8-C9 -174°; C6-O8-C9-S10 75° | 11.1 |
| 4 | C1-C2-N4-C5 177°; C2-N4-C5-C6 -168°; N4-C5-C6-O7 -3°; C5-C6-O8-C9 171°; C6-O8-C9-S10 -97° | 12.1 |
| 5 | C1-C2-N4-C5 -180°; C2-N4-C5-C6 177°; N4-C5-C6-O7 0°; C5-C6-O8-C9 -177°; C6-O8-C9-S10 -96° | 13.9 |

CC(=O)NCC(=O)OC[N+](=O)[O-]:

| conformer | shape | ΔE (kJ/mol) |
| --- | --- | --- |
| 1 | C1-C2-N4-C5 170°; C2-N4-C5-C6 -69°; N4-C5-C6-O7 -17°; C5-C6-O8-C9 173°; C6-O8-C9-N10 -79° | 0.0 |
| 2 | C1-C2-N4-C5 -180°; C2-N4-C5-C6 -169°; N4-C5-C6-O7 -2°; C5-C6-O8-C9 175°; C6-O8-C9-N10 -78° | 1.4 |
| 3 | C1-C2-N4-C5 -175°; C2-N4-C5-C6 159°; N4-C5-C6-O7 4°; C5-C6-O8-C9 -174°; C6-O8-C9-N10 78° | 2.3 |
| 4 | C1-C2-N4-C5 -175°; C2-N4-C5-C6 62°; N4-C5-C6-O7 -159°; C5-C6-O8-C9 176°; C6-O8-C9-N10 -80° | 5.4 |
| 5 | C1-C2-N4-C5 -174°; C2-N4-C5-C6 84°; N4-C5-C6-O7 168°; C5-C6-O8-C9 176°; C6-O8-C9-N10 -82° | 7.3 |